## Calculated enthalpies of isomers (isolated molecules, 298.15 K)

### C6H9Cl (±0.17 kcal/mol)

isomer	enthalpy above the lowest of these (kcal/mol)
C=C(C)/C=C/CCl	0.0
C=C(C)/C=C\CCl	3.6

### C15H18OS (±0.3 kcal/mol)

isomer	enthalpy above the lowest of these (kcal/mol)
C=C[C@H]1Cc2cc3c(cc2O1)C[C@H](SC)CC3	0.0
C=C[C@H]1Cc2cc3c(cc2O1)C[C@@H](SC)CC3	0.0

### C8H10NP (±0.2 kcal/mol)

isomer	enthalpy above the lowest of these (kcal/mol)
Nc1ccc(/C=C/P)cc1	0.0
Nc1ccc(/C=C\P)cc1	2.1

### C12H15NOSi (±0.7 kcal/mol)

isomer	enthalpy above the lowest of these (kcal/mol)
C[Si](C)(C)c1ccc(-c2ccncc2)o1	0.0
C[Si](C)(C)c1cc(-c2ccccc2)on1	15.1
C[Si](C)(C)c1cc(-c2ccccc2)no1	15.5

### C17H24F3NO2S (±0.3 kcal/mol)

isomer	enthalpy above the lowest of these (kcal/mol)
OCC[C@H]1CCC[C@@H]2CCCN([C@H](O)c3ccc(C(F)(F)F)s3)[C@H]21	0.0
OCC[C@H]1CCC[C@H]2CCCN([C@@H](O)c3ccc(C(F)(F)F)s3)[C@H]21	2.4
OCC[C@H]1CCC[C@H]2CCCN([C@H](O)c3ccc(C(F)(F)F)s3)[C@H]21	6.5
OCC[C@H]1CCC[C@@H]2CCCN([C@H](O)c3ccc(C(F)(F)F)s3)[C@@H]21	6.6

### C8H10BrNO2S (±0.6 kcal/mol)

isomer	enthalpy above the lowest of these (kcal/mol)
O=S(=O)(Cc1ccccc1)NCBr	0.0
CS(=O)(=O)[C@H](Br)Cc1ccncc1	8.2